Computed conformers (isolated molecules, atoms numbered as in the SMILES, hydrogens last, from a machine-learned potential, ±0.004 eV):

c1cc(/N=N/[C@@H]2COC[C@H]3[C@H]2CC[C@@H]2SCO[C@@H]32)ncn1:

conformer: shape, relative energy (eV)
1: C2-C3-N4-N5 -33°; N4-N5-C6-C7 -123°, 0.000
2: C2-C3-N4-N5 33°; N4-N5-C6-C7 -115°, 0.005
3: C2-C3-N4-N5 143°; N4-N5-C6-C7 -115°, 0.038
4: C2-C3-N4-N5 30°; N4-N5-C6-C7 94°, 0.039

c1cc(/N=N/[C@@H]2Cc3nccnc3O2)nnn1:

1: C2-C3-N4-N5 32°; N4-N5-C6-C7 -112°, 0.000
2: C2-C3-N4-N5 30°; N4-N5-C6-C7 -114°, 0.000
3: C2-C3-N4-N5 132°; N4-N5-C6-C7 -118°, 0.047
4: C2-C3-N4-N5 -135°; N4-N5-C6-C7 103°, 0.048

c1cc(/N=N/c2cnoc2)ncn1:

1: C2-C3-N4-N5 21°; N4-N5-C6-C7 0°, 0.000
2: C2-C3-N4-N5 -151°; N4-N5-C6-C7 1°, 0.041